**Vibrations (computed, isolated molecules, harmonic)**

CC(=O)NS(=O)(=O)c1c(C(C)=O)cc2c(ncn2C(F)F)c1Br, C12H10BrF2N3O4S:

Frequencies (harmonic, cm-1): 20, 31, 41, 48, 59, 65, 88, 95, 98, 130, 143, 151, 168, 175, 189, 215, 228, 235, 243, 281, 312, 325, 356, 383, 402, 410, 436, 492, 504, 537, 540, 549, 570, 581, 608, 610, 626, 646, 657, 717, 743, 777, 783, 811, 863, 875, 881, 885, 955, 975, 1007, 1032, 1045, 1058, 1126, 1133, 1142, 1160, 1204, 1239, 1243, 1274, 1287, 1323, 1341, 1368, 1374, 1377, 1398, 1413, 1436, 1442, 1458, 1467, 1470, 1482, 1482, 1489, 1547, 1597, 1652, 1765, 1789, 3043, 3065, 3128, 3136, 3141, 3172, 3183, 3210, 3246, 3572
Zero-point energy: 6.077 eV
Entropy at 298.15 K (vibrations below 60 cm^-1 counted as 60): 659.2 J/(mol K)
Rotational constants (GHz): 0.276, 0.164, 0.126

CC(=O)Nc1[nH]cc2nc(NC(=O)Nc3nnon3)ccc12, C11H10N8O3:

Frequencies (harmonic, cm-1): 21, 39, 45, 49, 54, 69, 77, 100, 111, 165, 172, 203, 231, 268, 286, 346, 351, 362, 404, 413, 424, 466, 494, 539, 559, 583, 616, 624, 639, 641, 661, 671, 705, 750, 752, 754, 761, 770, 777, 792, 807, 826, 854, 888, 910, 954, 966, 1001, 1025, 1043, 1055, 1059, 1076, 1103, 1118, 1181, 1221, 1253, 1263, 1275, 1311, 1328, 1363, 1408, 1413, 1434, 1462, 1477, 1492, 1494, 1505, 1529, 1574, 1596, 1612, 1637, 1653, 1684, 1732, 1802, 3059, 3141, 3157, 3174, 3200, 3290, 3292, 3577, 3643, 3659
Zero-point energy: 6.281 eV
Entropy at 298.15 K (vibrations below 60 cm^-1 counted as 60): 597.1 J/(mol K)
Rotational constants (GHz): 0.734, 0.110, 0.096